# Bond strengths, computed (gas phase, 298.15 K, some bonds left out, ±1.9 kJ/mol)

## COC(NF)C(=O)O

bond  radicals formed                         bond dissociation enthalpy (kJ/mol)
C-N   CO[CH]C(=O)O + [NH]F                    273.7
F-N   COC([NH])C(=O)O + fluorine atom, [F]    279.7
C-O   methoxy radical, C[O] + O=C(O)[CH]NF    302.0
C-O   methyl radical, [CH3] + [O]C(NF)C(=O)O  357.1
N-H   COC([N]F)C(=O)O + hydrogen atom, [H]    380.9
C-H   [CH2]OC(NF)C(=O)O + hydrogen atom, [H]  405.4
C-O   COC([C]=O)NF + hydroxyl radical, [OH]   457.3
O-H   COC(NF)C([O])=O + hydrogen atom, [H]    462.9

## COC1CC(Br)CO1

bond  radicals formed                         bond dissociation enthalpy (kJ/mol)
C-Br  COC1C[CH]CO1 + bromine atom, [Br]       286.4
C-O   methyl radical, [CH3] + [O]C1CC(Br)CO1  354.8
C-H   COC1CC(Br)[CH]O1 + hydrogen atom, [H]   376.3
C-O   methoxy radical, C[O] + BrC1C[CH]OC1    376.7
C-H   CO[C]1CC(Br)CO1 + hydrogen atom, [H]    405.9
C-H   COC1C[C](Br)CO1 + hydrogen atom, [H]    406.4
C-H   [CH2]OC1CC(Br)CO1 + hydrogen atom, [H]  407.4
C-H   COC1[CH]C(Br)CO1 + hydrogen atom, [H]   408.1

## C=Cc1cncc(N)c1

bond  radicals formed                         bond dissociation enthalpy (kJ/mol)
N-H   C=Cc1cncc([NH])c1 + hydrogen atom, [H]  382.7
C-H   C=[C]c1cncc(N)c1 + hydrogen atom, [H]   432.9
C-N   C=Cc1c[c]cnc1 + amino radical, [NH2]    436.0
C-H   C=Cc1cn[c]c(N)c1 + hydrogen atom, [H]   445.9
C-H   C=Cc1[c]ncc(N)c1 + hydrogen atom, [H]   449.5
C-H   [CH]=Cc1cncc(N)c1 + hydrogen atom, [H]  464.0
C-H   C=Cc1[c]c(N)cnc1 + hydrogen atom, [H]   469.9
C-C   vinyl radical, [CH]=C + Nc1c[c]cnc1     485.7

## CC1CCCC1C

bond  radicals formed                      bond dissociation enthalpy (kJ/mol)
C-C   methyl radical, [CH3] + CC1[CH]CCC1  363.1
C-H   C[C]1CCCC1C + hydrogen atom, [H]     398.4
C-H   CC1C[CH]CC1C + hydrogen atom, [H]    402.7
C-H   CC1[CH]CCC1C + hydrogen atom, [H]    404.1
C-H   [CH2]C1CCCC1C + hydrogen atom, [H]   423.3

## CC(=O)CSCC#N

bond  radicals formed                        bond dissociation enthalpy (kJ/mol)
C-S   CC(=O)C[S] + [CH2]C#N                  277.0
C-S   [CH2]C(C)=O + N#CC[S]                  295.0
C-C   acetyl radical, C[C]=O + [CH2]SCC#N    324.5
C-C   methyl radical, [CH3] + N#CCSC[C]=O    355.6
C-H   CC(=O)CS[CH]C#N + hydrogen atom, [H]   357.8
C-H   CC(=O)[CH]SCC#N + hydrogen atom, [H]   361.1
C-H   [CH2]C(=O)CSCC#N + hydrogen atom, [H]  404.2
C-C   [CH2]SCC(C)=O + [C]#N                  466.2

## CC(=O)NCC(=O)OO

bond  radicals formed                            bond dissociation enthalpy (kJ/mol)
O-O   CC(=O)NCC([O])=O + hydroxyl radical, [OH]  192.9
C-O   CC(=O)NC[C]=O + [O]O                       343.3
C-H   CC(=O)N[CH]C(=O)OO + hydrogen atom, [H]    348.8
C-C   methyl radical, [CH3] + O=[C]NCC(=O)OO     375.5
C-N   CC([NH])=O + [CH2]C(=O)OO                  377.5
C-N   acetyl radical, C[C]=O + [NH]CC(=O)OO      402.6
O-H   CC(=O)NCC(=O)O[O] + hydrogen atom, [H]     404.8
C-H   [CH2]C(=O)NCC(=O)OO + hydrogen atom, [H]   412.6
N-H   CC(=O)[N]CC(=O)OO + hydrogen atom, [H]     455.0

## OCC1OC1C(F)F

bond  radicals formed                           bond dissociation enthalpy (kJ/mol)
C-O   hydroxyl radical, [OH] + [CH2]C1OC1C(F)F  387.2
C-H   O[CH]C1OC1C(F)F + hydrogen atom, [H]      388.2
C-C   [CH2]O + FC(F)C1[CH]O1                    393.7
C-C   OCC1[CH]O1 + F[CH]F                       413.5
C-H   OCC1OC1[C](F)F + hydrogen atom, [H]       421.8
C-H   OC[C]1OC1C(F)F + hydrogen atom, [H]       435.7
C-H   OCC1O[C]1C(F)F + hydrogen atom, [H]       440.2
O-H   [O]CC1OC1C(F)F + hydrogen atom, [H]       448.9
C-F   OCC1OC1[CH]F + fluorine atom, [F]         495.4

## CC(=O)OC(O)CC=O

bond  radicals formed                            bond dissociation enthalpy (kJ/mol)
C-C   CC(=O)O[CH]O + [CH2]C=O                    349.6
C-C   [CH2]C(O)OC(C)=O + formyl radical, [CH]=O  354.5
C-H   CC(=O)OC(O)C[C]=O + hydrogen atom, [H]     375.1
C-O   CC([O])=O + O=CC[CH]O                      383.0
C-H   CC(=O)OC(O)[CH]C=O + hydrogen atom, [H]    396.7
C-C   methyl radical, [CH3] + O=[C]OC(O)CC=O     399.1
C-H   CC(=O)O[C](O)CC=O + hydrogen atom, [H]     408.2
C-H   [CH2]C(=O)OC(O)CC=O + hydrogen atom, [H]   414.7
C-O   acetyl radical, C[C]=O + [O]C(O)CC=O       420.2
C-O   CC(=O)O[CH]CC=O + hydroxyl radical, [OH]   428.4
O-H   CC(=O)OC([O])CC=O + hydrogen atom, [H]     455.8